Computed isomers (gas phase, 298.15 K):

C9H15NO2 (±0.9 kJ/mol)

isomer: relative enthalpy (kJ/mol)
C=CCC/C(=N/CC(C)=O)OC: 16
C=CCC/C(=N\CC(C)=O)OC: 0

C13H16FNO (±1.1 kJ/mol)

CC(C)(C)CC(=O)/N=C\c1ccc(F)cc1: 12
CC(C)(C)CC(=O)/N=C/c1ccc(F)cc1: 0

C9H16FNO2 (±2 kJ/mol)

CO[C@]1(NC(C)=O)CCC[C@@H](F)C1: 52
CC(=O)N[C@H]1[C@H](O)[C@@H](C)CC[C@H]1F: 0

C9H17N3O2 (±1 kJ/mol)

CC(=O)N[C@H]1C[C@@H]2[C@H](CCN2CO)N1: 57
CC(=O)N[C@H]1C[C@H]2[C@@H](CCN2CO)N1: 49
CC(=O)N[C@H]1C[C@@H]2[C@@H](CCN2CO)N1: 3
CC(=O)N[C@H]1C[C@H]2[C@H](CCN2CO)N1: 0

C8H12F2O2 (±0.9 kJ/mol)

CC(=O)[C@H]1[C@@H](CCO)[C@H]1C(F)F: 6
CC(=O)[C@H]1[C@H](CCO)[C@@H]1C(F)F: 2
CC(=O)[C@H]1[C@@H](CCO)[C@@H]1C(F)F: 1
CC(=O)[C@H]1[C@H](CCO)[C@H]1C(F)F: 0

C11H19BN4O3S (±1.3 kJ/mol)

C[C@H]1NCC[C@H](Sc2cnc(B(O)O)c(N)n2)[C@@H]1CO: 12
C[C@H]1NCC[C@@H](Sc2cnc(B(O)O)c(N)n2)[C@@H]1CO: 8
C[C@H]1NCC[C@@H](Sc2cnc(B(O)O)c(N)n2)[C@H]1CO: 7
C[C@H]1NCC[C@H](Sc2cnc(B(O)O)c(N)n2)[C@H]1CO: 0

C17H28O3S (±1.3 kJ/mol)

Cc1cc(CCO)cc([C@H](CC(C)C)[C@@H](C)S(C)(=O)=O)c1: 4
Cc1cc(CCO)cc([C@H](CC(C)C)[C@H](C)S(C)(=O)=O)c1: 0

C14H16FN (±1.1 kJ/mol)

C=C[C@H](N/C=C/c1ccc(F)cc1)C(=C)C: 1
C=C[C@H](N/C=C\c1ccc(F)cc1)C(=C)C: 0